# Bond lengths and angles, computed (gas phase, atoms numbered as in the SMILES, hydrogens last)

## COc1ccc(C[C@@H](CO)C(N)=O)cc1

bond     length (Å)
C1-O2    1.414
O2-C3    1.359
C3:C4    1.390
C4:C5    1.396
C5:C6    1.388
C6-C7    1.503
C7-C8    1.540
C8-C9    1.528
C9-O10   1.409
C8-C11   1.519
C11-N12  1.356
C11=O13  1.224
C6:C14   1.400
C14:C15  1.384
C15:C3   1.397

angle      value (degrees)
C1-O2-C3   116.8
O2-C3-C4   124.6
O2-C3-C15  115.8
C4-C3-C15  119.6
C3-C4-C5   119.5
C4-C5-C6   121.8
C5-C6-C7   121.3
C5-C6-C14  117.8
C7-C6-C14  120.9
C6-C7-C8   112.8
C7-C8-C9   111.3
C7-C8-C11  110.4
C9-C8-C11  109.9
C8-C9-O10  112.8

## COc1ccc(C[C@@H](CO)CF)cc1

bond     length (Å)
C1-O2    1.413
O2-C3    1.361
C3:C4    1.396
C4:C5    1.384
C5:C6    1.398
C6-C7    1.503
C7-C8    1.534
C8-C9    1.528
C9-O10   1.417
C8-C11   1.512
C11-F12  1.402
C6:C13   1.389
C13:C14  1.395
C14:C3   1.391

angle      value (degrees)
C1-O2-C3   116.8
O2-C3-C4   115.8
O2-C3-C14  124.5
C4-C3-C14  119.7
C3-C4-C5   119.9
C4-C5-C6   121.4
C5-C6-C7   120.6
C5-C6-C13  117.9
C7-C6-C13  121.4
C6-C7-C8   112.6
C7-C8-C9   112.4
C7-C8-C11  111.6
C9-C8-C11  111.6
C8-C9-O10  113.5

## COc1ccc(C[C@@H](CO)OC)cc1

bond     length (Å)
C1-O2    1.414
O2-C3    1.360
C3:C4    1.397
C4:C5    1.383
C5:C6    1.400
C6-C7    1.504
C7-C8    1.528
C8-C9    1.514
C9-O10   1.412
C8-O11   1.422
O11-C12  1.411
C6:C13   1.388
C13:C14  1.396
C14:C3   1.390

angle      value (degrees)
C1-O2-C3   116.8
O2-C3-C4   115.7
O2-C3-C14  124.6
C4-C3-C14  119.7
C3-C4-C5   120.0
C4-C5-C6   121.3
C5-C6-C7   120.5
C5-C6-C13  117.8
C7-C6-C13  121.7
C6-C7-C8   112.5
C7-C8-C9   112.3
C7-C8-O11  111.4
C9-C8-O11  105.4
C8-C9-O10  111.3